**Conformers (calculated, isolated molecules, atoms numbered as in the SMILES, hydrogens last, ±0.4 kJ/mol)**

**C#C[C@@]1([N+](=O)[O-])Cc2nncnc2[C@@H]1Cl**

conformer: shape | energy above the lowest (kJ/mol)
1: C2-C3-N4-O5 115° | 0.0
2: C2-C3-N4-O5 172° | 5.4

**C#C[C@@]1([N+](=O)[O-])Cc2nncnc2[C@H]1Cl**

1: C2-C3-N4-O5 107° | 0.0
2: C2-C3-N4-O5 -175° | 2.8

**C#C[C@@]1([Si](C)(C)C)CCC[C@@H](NC[C@H]2Cc3cc[nH]c3C2)CCO1**

1: C2-C3-Si4-C5 -177°; C10-C11-N12-C13 -165°; C11-N12-C13-C14 170°; N12-C13-C14-C15 176° | 0.0
2: C2-C3-Si4-C5 61°; C10-C11-N12-C13 -169°; C11-N12-C13-C14 170°; N12-C13-C14-C15 60° | 0.5
3: C2-C3-Si4-C5 -58°; C10-C11-N12-C13 -174°; C11-N12-C13-C14 53°; N12-C13-C14-C15 58° | 1.6
4: C2-C3-Si4-C5 -177°; C10-C11-N12-C13 -63°; C11-N12-C13-C14 -172°; N12-C13-C14-C15 -66° | 3.4
5: C2-C3-Si4-C5 -176°; C10-C11-N12-C13 -171°; C11-N12-C13-C14 -105°; N12-C13-C14-C15 -180° | 4.2

**C#C[C@@]1([Si](C)(C)C)CCC[C@H](NC[C@@H]2Cc3cc[nH]c3C2)CCO1**

1: C2-C3-Si4-C5 -45°; C10-C11-N12-C13 65°; C11-N12-C13-C14 173°; N12-C13-C14-C15 -67° | 0.0
2: C2-C3-Si4-C5 -45°; C10-C11-N12-C13 161°; C11-N12-C13-C14 -172°; N12-C13-C14-C15 -173° | 2.0
3: C2-C3-Si4-C5 -164°; C10-C11-N12-C13 -70°; C11-N12-C13-C14 167°; N12-C13-C14-C15 -66° | 2.9
4: C2-C3-Si4-C5 -164°; C10-C11-N12-C13 -65°; C11-N12-C13-C14 -172°; N12-C13-C14-C15 68° | 3.8
5: C2-C3-Si4-C5 61°; C10-C11-N12-C13 155°; C11-N12-C13-C14 -170°; N12-C13-C14-C15 66° | 4.2